**Conformers (computed, gas phase, atoms numbered as in the SMILES, hydrogens last, from a machine-learned potential, ±0.1 kcal/mol)**

CP(C)/C=C/[C@H]1C[C@H]1c1ccco1:

conformer	shape	energy above the lowest (kcal/mol)
1	C1-P2-C4-C5 -127°; C4-C5-C6-C7 150°; C7-C8-C9-C10 -170°	0.00
2	C1-P2-C4-C5 122°; C4-C5-C6-C7 2°; C7-C8-C9-C10 -25°	0.06
3	C1-P2-C4-C5 -119°; C4-C5-C6-C7 149°; C7-C8-C9-C10 -165°	0.26
4	C1-P2-C4-C5 122°; C4-C5-C6-C7 5°; C7-C8-C9-C10 169°	0.69
5	C1-P2-C4-C5 -19°; C4-C5-C6-C7 -115°; C7-C8-C9-C10 -10°	1.70

CP(C)/C=C/[C@H]1C[C@@H]1c1ccco1:

conformer	shape	energy above the lowest (kcal/mol)
1	C1-P2-C4-C5 -128°; C4-C5-C6-C7 147°; C7-C8-C9-C10 19°	0.00
2	C1-P2-C4-C5 -131°; C4-C5-C6-C7 145°; C7-C8-C9-C10 -91°	0.40
3	C1-P2-C4-C5 -129°; C4-C5-C6-C7 14°; C7-C8-C9-C10 151°	0.63
4	C1-P2-C4-C5 -134°; C4-C5-C6-C7 -6°; C7-C8-C9-C10 13°	1.24
5	C1-P2-C4-C5 -134°; C4-C5-C6-C7 -12°; C7-C8-C9-C10 15°	1.27